# Electron affinities of radicals, calculated (isolated molecules, 298.15 K, machine-learned potential, ±2 kJ/mol)

radical: anion | electron affinity (kJ/mol)
- O=C(O)[CH]SCC1CC1: O=C(O)[CH-]SCC1CC1 | 189.5